Relaxed molecules: computed positions (Å); atoms in the order of the SMILES, hydrogens last

C1: at (-2.443, 1.131, 3.837)
C2: at (-1.398, 0.440, 3.386)
C3: at (-1.161, 0.122, 1.943)
C4: at (0.170, 0.666, 1.455)
O5: at (1.196, -0.060, 2.109)
C6: at (0.342, 0.581, -0.055)
O7: at (1.640, 1.110, -0.303)
C8: at (0.225, -0.843, -0.601)
C9: at (0.533, -0.893, -2.050)
C10: at (1.641, -1.235, -2.759)
C11: at (1.338, -0.986, -4.138)
C12: at (0.073, -0.506, -4.159)
O13: at (-0.435, -0.437, -2.898)
H14: at (-2.565, 1.343, 4.890)
H15: at (-3.207, 1.500, 3.164)
H16: at (-0.647, 0.085, 4.081)
H17: at (-1.154, -0.961, 1.804)
H18: at (-1.969, 0.535, 1.335)
H19: at (0.243, 1.727, 1.722)
H20: at (2.027, 0.256, 1.741)
H21: at (-0.416, 1.214, -0.531)
H22: at (1.888, 0.884, -1.204)
H23: at (-0.784, -1.218, -0.431)
H24: at (0.924, -1.482, -0.062)
H25: at (2.552, -1.634, -2.347)
H26: at (1.972, -1.149, -4.991)
H27: at (-0.584, -0.190, -4.947)

Bonds of each atom but hydrogen, with their lengths:
C1: C2 1.332, H14 1.081, H15 1.083
C2: C1 1.332, C3 1.497, H16 1.083
C3: C2 1.497, C4 1.518, H17 1.092, H18 1.092
C4: C3 1.518, O5 1.417, C6 1.522, H19 1.097
O5: C4 1.417, H20 0.962
C6: C4 1.522, O7 1.423, C8 1.530, H21 1.096
O7: C6 1.423, H22 0.961
C8: C6 1.530, C9 1.482, H23 1.090, H24 1.090
C9: C8 1.482, C10 1.359, O13 1.365
C10: C9 1.359, C11 1.434, H25 1.077
C11: C10 1.434, C12 1.353, H26 1.075
C12: C11 1.353, O13 1.361, H27 1.074
O13: C9 1.365, C12 1.361

Double bond: C1=C2
Aromatic bonds: C9:C10, C9:O13, C10:C11, C11:C12, C12:O13

C4 [C@@H]: H19, O5, C6 clockwise seen from C3
C6 [C@@H]: H21, O7, C8 clockwise seen from C4

SMILES: C=CC[C@@H](O)[C@@H](O)Cc1ccco1


C1: at (2.077, 2.675, -2.000)
C2: at (1.434, 2.518, -0.844)
C3: at (0.261, 1.612, -0.641)
C4: at (0.567, 0.541, 0.403)
C5: at (-0.526, -0.505, 0.565)
C6: at (-1.876, 0.083, 0.970)
Cl7: at (-1.807, 0.915, 2.537)
O8: at (-0.014, -1.409, 1.505)
C9: at (-0.894, -2.446, 1.908)
O10: at (-0.861, -1.152, -0.646)
C11: at (0.222, -1.790, -1.307)
H12: at (1.763, 2.149, -2.891)
H13: at (2.928, 3.336, -2.085)
H14: at (1.777, 3.063, 0.030)
H15: at (-0.015, 1.148, -1.590)
H16: at (-0.595, 2.206, -0.311)
H17: at (1.489, 0.018, 0.147)
H18: at (0.731, 0.998, 1.378)
H19: at (-2.615, -0.708, 1.045)
H20: at (-2.203, 0.799, 0.224)
H21: at (-1.371, -2.918, 1.049)
H22: at (-1.656, -2.072, 2.595)
H23: at (-0.282, -3.176, 2.428)
H24: at (-0.219, -2.401, -2.087)
H25: at (0.897, -1.063, -1.761)
H26: at (0.784, -2.421, -0.619)

Bonds of each atom but hydrogen, with their lengths:
C1: C2 1.332, H12 1.081, H13 1.081
C2: C1 1.332, C3 1.496, H14 1.086
C3: C2 1.496, C4 1.527, H15 1.092, H16 1.093
C4: C3 1.527, C5 1.522, H17 1.090, H18 1.089
C5: C4 1.522, C6 1.527, O8 1.401, O10 1.413
C6: C5 1.527, Cl7 1.776, H19 1.085, H20 1.084
Cl7: C6 1.776
O8: C5 1.401, C9 1.419
C9: O8 1.419, H21 1.090, H22 1.092, H23 1.085
O10: C5 1.413, C11 1.420
C11: O10 1.420, H24 1.085, H25 1.091, H26 1.090

Double bond: C1=C2

SMILES: C=CCCC(CCl)(OC)OC


C1: at (1.137, -2.004, 0.871)
C2: at (0.344, -2.477, -0.097)
C3: at (-1.091, -2.158, -0.198)
C4: at (-1.670, -0.953, -0.087)
C5: at (-1.009, 0.356, 0.040)
C6: at (0.116, 0.700, -0.715)
C7: at (0.707, 1.946, -0.589)
C8: at (0.194, 2.893, 0.303)
N9: at (0.759, 4.167, 0.387)
C10: at (-0.940, 2.565, 1.045)
C11: at (-1.535, 1.320, 0.902)
C12: at (0.882, -3.442, -1.103)
Cl13: at (0.842, -2.736, -2.756)
H14: at (0.755, -1.336, 1.629)
H15: at (2.183, -2.273, 0.914)
H16: at (-1.741, -3.010, -0.372)
H17: at (-2.754, -0.928, -0.105)
H18: at (0.522, -0.014, -1.418)
H19: at (1.567, 2.198, -1.197)
H20: at (1.733, 4.207, 0.134)
H21: at (0.586, 4.640, 1.258)
H22: at (-1.363, 3.293, 1.725)
H23: at (-2.419, 1.086, 1.483)
H24: at (1.915, -3.701, -0.897)
H25: at (0.279, -4.345, -1.155)

Bonds of each atom but hydrogen, with their lengths:
C1: C2 1.338, H14 1.080, H15 1.081
C2: C1 1.338, C3 1.473, C12 1.494
C3: C2 1.473, C4 1.341, H16 1.086
C4: C3 1.341, C5 1.472, H17 1.084
C5: C4 1.472, C6 1.398, C11 1.396
C6: C5 1.398, C7 1.385, H18 1.081
C7: C6 1.385, C8 1.398, H19 1.083
C8: C7 1.398, N9 1.396, C10 1.394
N9: C8 1.396, H20 1.007, H21 1.006
C10: C8 1.394, C11 1.387, H22 1.082
C11: C5 1.396, C10 1.387, H23 1.083
C12: C2 1.494, Cl13 1.798, H24 1.085, H25 1.087
Cl13: C12 1.798

Double bonds: C1=C2, C3=C4
Aromatic bonds: C5:C6, C5:C11, C6:C7, C7:C8, C8:C10, C10:C11

C3=C4 Z: C2 and C5 on the same side

SMILES: C=C(/C=C\c1ccc(N)cc1)CCl